Conformers of CN([C@@H]1CCCNC1)[C@@]12CNCC[C@H]1CC[C@@H]1CCCCN[C@H]1S2, calculated (gas phase, atoms numbered as in the SMILES, hydrogens last, from a machine-learned potential, ±0.1 kcal/mol)

conformer: shape | ΔE (kcal/mol)
1: C1-N2-C3-C4 85°; C1-N2-C9-C10 -161°; N2 on C3 equatorial; N2 on C9 axial; S24 on C9 equatorial; C15 on C14 equatorial | 0.00
2: C1-N2-C3-C4 36°; C1-N2-C9-C10 26° | 6.16
3: C1-N2-C3-C4 62°; C1-N2-C9-C10 53° | 6.98
4: C1-N2-C3-C4 64°; C1-N2-C9-C10 156° | 8.19